**Isomers, calculated (gas phase, 298.15 K, ±0.013 eV)**

C13H19BrN4O2

{"isomer": "CC(C)[C@H]1CCC[C@@H]1NC(=O)NC(=O)c1[nH]ncc1Br", "enthalpy_above_the_lowest_of_these_ev": 0.000}
{"isomer": "CC(C)[C@H]1CCC[C@H]1NC(=O)NC(=O)c1[nH]ncc1Br", "enthalpy_above_the_lowest_of_these_ev": 0.157}

C13H25FNO2P

{"isomer": "CC(=O)N[C@](C)(COCCP(C)C)[C@@H]1C[C@@H](F)C1", "enthalpy_above_the_lowest_of_these_ev": 0.000}
{"isomer": "CC(=O)N[C@](C)(COCCP(C)C)[C@@H]1C[C@H](F)C1", "enthalpy_above_the_lowest_of_these_ev": 0.015}

C11H10N6O4

{"isomer": "NC(=O)n1nnc([N+](=O)[O-])c1OC/N=C/c1ccccc1", "enthalpy_above_the_lowest_of_these_ev": 0.000}
{"isomer": "NC(=O)n1nnc([N+](=O)[O-])c1OC/N=C\\c1ccccc1", "enthalpy_above_the_lowest_of_these_ev": 0.227}

C6H8F3NO

{"isomer": "NC(=O)[C@H]1CC[C@@H]1C(F)(F)F", "enthalpy_above_the_lowest_of_these_ev": 0.000}
{"isomer": "NC1=CCC[C@H]1OC(F)(F)F", "enthalpy_above_the_lowest_of_these_ev": 0.350}
{"isomer": "N[C@H]1CCC=C1OC(F)(F)F", "enthalpy_above_the_lowest_of_these_ev": 0.658}
{"isomer": "C=CC[C@H]1C[N@]1OC(F)(F)F", "enthalpy_above_the_lowest_of_these_ev": 3.210}
{"isomer": "FC(F)(F)O[N@]1C[C@H]1C1CC1", "enthalpy_above_the_lowest_of_these_ev": 3.453}